Calculated positions (Å) and forces (eV/Å, ±0.009), distorted molecules. Atoms in the order of the SMILES, hydrogens last

## CC[C@H](N)[C@@H]1CO1

Energy above the relaxed shape: 0.232 eV

atom x y z Fx Fy Fz
C1 -0.102 2.342 0.230 -0.004 0.015 -0.016
C2 0.552 1.031 -0.183 0.009 0.002 -0.107
C3 -0.245 -0.195 0.241 -0.250 0.606 0.634
N4 -0.392 -0.196 1.725 2.477 -5.191 -2.389
C5 0.447 -1.445 -0.215 -0.037 0.052 0.388
C6 0.071 -2.113 -1.455 -0.048 0.018 0.026
O7 -0.348 -2.636 -0.190 0.004 -0.033 -0.024
H8 0.448 3.193 -0.169 0.000 -0.010 0.005
H9 -0.126 2.453 1.313 0.001 -0.010 0.006
H10 -1.125 2.403 -0.143 0.004 -0.004 0.000
H11 1.552 0.962 0.250 -0.001 0.001 0.004
H12 0.663 1.005 -1.270 0.019 0.014 0.004
H13 -1.226 -0.166 -0.253 0.034 -0.017 -0.026
H14 -0.852 -1.097 1.960 0.337 1.122 0.085
H15 -0.882 0.524 2.051 -2.579 3.439 1.424
H16 1.451 -1.583 0.172 0.023 -0.018 -0.014
H17 0.797 -2.721 -1.979 0.010 0.012 0.001
H18 -0.726 -1.696 -2.058 0.004 0.002 -0.001

Bond to hydrogen, length, relaxed length, force on H away from its neighbour:
C1–H8 1.089 1.089 -0.010
C1–H9 1.089 1.089 0.005
C1–H10 1.091 1.091 -0.004
C2–H11 1.092 1.092 0.001
C2–H12 1.093 1.093 -0.002
C3–H13 1.099 1.099 -0.019
N4–H14 1.039 1.012 -1.103
N4–H15 0.930 1.011 4.521
C5–H16 1.085 1.085 0.019
C6–H17 1.082 1.082 -0.001
C6–H18 1.083 1.083 -0.002

## FC(F)C1C=CCC=C1

Energy above the relaxed shape: 1.968 eV

atom x y z Fx Fy Fz
F1 -2.078 -1.386 -1.687 -0.917 -2.912 -2.070
C2 -1.945 -0.487 -0.789 2.372 5.867 -0.674
F3 -3.091 -0.324 -0.102 0.031 -0.679 0.620
C4 -0.654 -0.748 0.033 -4.013 0.638 2.946
C5 0.491 -0.987 -0.751 3.869 2.134 -0.892
C6 1.615 -0.166 -0.582 -1.296 -2.168 -0.888
C7 1.807 0.919 0.506 -5.491 2.062 -8.279
C8 0.550 1.171 1.198 -2.880 -4.223 -0.967
C9 -0.557 0.334 1.089 0.694 1.875 0.625
H10 -1.785 0.559 -1.376 -0.325 -2.056 1.313
H11 -0.951 -1.629 0.584 0.027 -0.827 0.342
H12 0.379 -1.748 -1.524 0.555 0.334 0.046
H13 2.411 -0.342 -1.331 -0.224 0.260 0.820
H14 1.993 1.851 -0.188 0.392 -1.308 1.667
H15 2.529 0.693 1.077 5.553 -1.243 4.176
H16 0.600 1.799 1.981 -0.153 2.400 2.470
H17 -1.490 0.478 1.761 1.808 -0.155 -1.255

Bond to hydrogen, length, relaxed length, force on H away from its neighbour:
C2–H10 1.210 1.089 -2.457
C4–H11 1.081 1.097 0.841
C5–H12 1.091 1.083 -0.323
C6–H13 1.107 1.082 -0.757
C7–H14 1.177 1.095 -1.957
C7–H15 0.948 1.095 7.042
C8–H16 1.005 1.083 3.417
C9–H17 1.159 1.082 -2.203

## C=Cc1cc(C2CC2)n[nH]1

Energy above the relaxed shape: 1.453 eV

atom x y z Fx Fy Fz
C1 3.361 2.087 0.866 -3.543 0.699 -0.347
C2 2.878 0.857 0.575 -0.928 2.458 0.049
C3 1.478 0.526 0.272 1.211 1.358 1.123
C4 0.950 -0.669 0.045 -3.295 -3.834 -1.051
C5 -0.540 -0.431 -0.132 3.408 -0.481 0.475
C6 -1.550 -1.420 -0.386 -0.241 -3.446 -1.404
C7 -2.705 -1.164 -1.391 2.475 5.739 4.048
C8 -2.932 -1.344 0.107 1.007 6.381 -0.345
N9 -0.795 0.830 0.013 1.213 1.448 0.837
N10 0.442 1.392 0.344 -1.365 0.901 -0.659
H11 2.589 2.960 0.902 1.733 -1.441 0.021
H12 4.369 2.296 1.082 0.945 0.120 0.153
H13 3.556 0.085 0.514 1.211 -1.812 -0.103
H14 1.365 -1.712 0.022 -0.107 1.578 -0.032
H15 -1.178 -2.459 -0.446 0.098 0.745 0.080
H16 -3.018 -1.804 -2.069 -1.145 -3.032 -2.865
H17 -2.569 -0.057 -1.674 -0.841 -1.926 0.067
H18 -3.475 -2.104 0.457 -1.582 -2.971 1.260
H19 -3.052 -0.317 0.681 -0.258 -2.270 -1.171
H20 0.482 2.391 0.459 0.007 -0.213 -0.140

Bond to hydrogen, length, relaxed length, force on H away from its neighbour:
C1–H11 1.166 1.081 -2.226
C1–H12 1.052 1.079 0.961
C2–H13 1.029 1.083 2.163
C4–H14 1.123 1.075 -1.505
C6–H15 1.105 1.079 -0.672
C7–H16 0.983 1.079 4.313
C7–H17 1.151 1.079 -1.969
C8–H18 0.997 1.079 3.567
C8–H19 1.183 1.080 -2.513
N10–H20 1.006 1.001 -0.227

## CC(=O)CCSSCS(C)(=O)=O

Energy above the relaxed shape: 5.702 eV

atom x y z Fx Fy Fz
C1 1.139 -2.748 2.701 3.533 1.804 3.074
C2 0.666 -2.508 1.391 -3.757 -7.319 -0.091
O3 -0.060 -3.452 0.964 0.663 2.037 -0.433
C4 1.049 -1.424 0.647 3.551 -2.766 -9.064
C5 0.174 -1.407 -0.848 9.057 -1.960 -0.347
S6 -1.490 -1.530 -0.814 -1.426 -3.258 2.399
S7 -1.818 -0.022 -1.823 -2.366 5.353 -1.745
C8 -2.065 1.615 -0.559 -0.024 -1.215 -5.395
S9 -0.541 2.417 -0.374 -3.347 3.418 1.056
C10 -0.225 3.107 -1.915 -1.518 6.826 0.099
O11 0.503 1.525 -0.130 2.033 -1.555 1.002
O12 -0.953 3.468 0.573 1.496 -1.162 -1.138
H13 0.816 -1.933 3.390 0.749 0.092 -0.514
H14 0.750 -3.613 3.260 0.724 -0.188 -1.091
H15 2.352 -2.622 2.482 -2.747 -0.725 1.591
H16 0.834 -0.648 1.124 -1.483 7.100 3.802
H17 2.285 -1.421 0.431 -3.397 -0.018 0.455
H18 0.608 -0.519 -1.445 -1.191 -1.231 1.255
H19 0.770 -2.353 -1.478 -2.029 2.186 1.800
H20 -2.309 1.216 0.371 -1.204 -0.374 1.405
H21 -2.761 2.156 -1.333 0.992 -0.633 2.465
H22 -0.982 3.998 -2.324 1.231 -2.547 1.589
H23 -0.096 2.522 -2.701 0.302 -3.435 -2.993
H24 0.675 3.736 -1.918 0.158 -0.429 0.822

Bond to hydrogen, length, relaxed length, force on H away from its neighbour:
C1–H13 1.115 1.090 -0.467
C1–H14 1.101 1.084 -0.662
C1–H15 1.239 1.091 -3.044
C4–H16 0.936 1.091 8.165
C4–H17 1.255 1.094 -3.425
C5–H18 1.155 1.085 -2.043
C5–H19 1.283 1.088 -3.437
C8–H20 1.041 1.089 1.681
C8–H21 1.173 1.090 -2.507
C10–H22 1.239 1.087 -3.109
C10–H23 0.988 1.087 4.453
C10–H24 1.098 1.087 -0.118

## CC(C)(C)CCCBr

Energy above the relaxed shape: 0.981 eV

atom x y z Fx Fy Fz
C1 1.373 -1.649 0.828 -2.092 -1.366 2.397
C2 0.552 -0.790 -0.131 -0.312 -0.155 0.264
C3 1.481 -0.213 -1.196 0.137 -0.030 0.043
C4 -0.507 -1.667 -0.798 -0.019 0.024 -0.020
C5 -0.104 0.332 0.687 -0.019 0.022 -0.004
C6 -0.972 1.311 -0.098 -0.009 0.011 -0.005
C7 -1.558 2.348 0.833 0.001 -0.005 -0.003
Br8 -2.667 3.626 -0.132 0.003 -0.002 -0.005
H9 2.144 -1.055 1.320 -0.156 -0.091 0.242
H10 0.548 -2.219 1.832 2.600 1.765 -3.115
H11 1.863 -2.464 0.294 -0.175 -0.147 0.197
H12 2.230 0.442 -0.746 -0.001 0.000 -0.011
H13 0.934 0.361 -1.944 -0.025 -0.021 0.034
H14 2.006 -1.015 -1.717 0.003 0.001 -0.007
H15 -1.077 -1.114 -1.544 0.013 0.003 -0.007
H16 -0.034 -2.511 -1.302 0.000 -0.010 -0.002
H17 -1.206 -2.063 -0.060 0.022 0.004 0.011
H18 0.688 0.890 1.196 0.001 0.002 0.008
H19 -0.711 -0.130 1.473 0.017 -0.009 -0.016
H20 -0.386 1.816 -0.866 -0.002 0.006 -0.007
H21 -1.785 0.789 -0.603 0.007 0.001 0.003
H22 -0.790 2.939 1.323 0.002 0.005 0.004
H23 -2.209 1.907 1.582 0.006 -0.006 0.000

Bond to hydrogen, length, relaxed length, force on H away from its neighbour:
C1–H9 1.091 1.091 -0.051
C1–H10 1.419 1.091 -4.425
C1–H11 1.091 1.091 -0.065
C3–H12 1.092 1.092 -0.005
C3–H13 1.090 1.090 -0.022
C3–H14 1.091 1.091 0.004
C4–H15 1.090 1.090 0.000
C4–H16 1.091 1.091 0.009
C4–H17 1.091 1.091 -0.008
C5–H18 1.094 1.094 0.005
C5–H19 1.095 1.095 -0.017
C6–H20 1.090 1.090 0.007
C6–H21 1.090 1.090 -0.007
C7–H22 1.086 1.086 0.006
C7–H23 1.086 1.086 -0.001

## CC#CCO[SiH2]CCO

Energy above the relaxed shape: 6.364 eV

atom x y z Fx Fy Fz
C1 -3.658 0.440 2.449 3.603 -0.777 -4.101
C2 -2.512 0.845 1.257 -13.095 -4.649 16.849
C3 -1.914 1.049 0.374 10.426 3.170 -13.311
C4 -0.868 1.405 -0.558 1.386 -1.179 0.017
O5 0.100 0.286 -0.855 -2.128 2.269 -0.811
Si6 0.961 -0.503 0.255 -6.594 4.363 7.275
C7 1.997 -1.417 -0.543 9.651 -3.521 -4.281
C8 2.884 -0.665 -1.783 -5.038 -17.557 -9.987
O9 2.042 -0.276 -2.888 2.828 -1.648 -0.595
H10 -3.162 0.412 3.387 0.225 -0.165 0.675
H11 -4.105 -0.512 2.114 0.458 0.412 0.453
H12 -4.362 1.185 2.364 -1.528 1.651 0.149
H13 -0.309 2.249 -0.150 0.137 -0.163 -0.044
H14 -1.307 1.708 -1.476 -0.005 0.052 -1.008
H15 -0.044 -1.402 1.133 1.139 0.826 -0.817
H16 1.413 0.623 1.300 0.020 -1.179 -1.120
H17 1.679 -2.291 -0.929 -2.164 -2.678 -1.692
H18 2.791 -1.962 0.072 -0.627 1.360 -0.082
H19 3.723 -1.394 -2.265 -1.890 2.189 1.717
H20 3.028 0.018 -1.337 5.579 16.201 9.614
H21 1.261 0.042 -2.529 -2.382 1.026 1.098

Bond to hydrogen, length, relaxed length, force on H away from its neighbour:
C1–H10 1.061 1.088 0.706
C1–H11 1.104 1.089 -0.678
C1–H12 1.029 1.089 2.229
C4–H13 1.091 1.093 -0.072
C4–H14 1.062 1.089 0.888
Si6–H15 1.609 1.476 -1.619
Si6–H16 1.601 1.482 -1.554
C7–H17 1.007 1.092 3.656
C7–H18 1.143 1.095 -1.128
C8–H19 1.211 1.088 -3.309
C8–H20 0.828 1.097 19.505
O9–H21 0.916 0.963 2.816